Bond dissociation enthalpies (computed, gas phase, 298.15 K, some bonds left out, ±0.02 eV)

BrC1CCCCN1:

| bond | radicals formed | bond dissociation enthalpy (eV) |
| --- | --- | --- |
| C-H | BrC1CC[CH]CN1 + [H] (hydrogen atom) | 4.346 |
| N-H | BrC1CCCC[N]1 + [H] (hydrogen atom) | 4.341 |
| C-H | BrC1C[CH]CCN1 + [H] (hydrogen atom) | 4.332 |
| C-H | Br[C]1CCCCN1 + [H] (hydrogen atom) | 4.188 |
| C-H | BrC1CCC[CH]N1 + [H] (hydrogen atom) | 4.058 |
| C-Br | [Br] (bromine atom) + [CH]1CCCCN1 | 3.059 |

O=[N+]([O-])CC=NCCl:

| bond | radicals formed | bond dissociation enthalpy (eV) |
| --- | --- | --- |
| C-H | O=[N+]([O-])C[C]=NCCl + [H] (hydrogen atom) | 4.327 |
| C-C | [CH2][N+](=O)[O-] + [CH]=NCCl | 3.845 |
| C-H | O=[N+]([O-])[CH]C=NCCl + [H] (hydrogen atom) | 3.718 |
| C-H | O=[N+]([O-])CC=N[CH]Cl + [H] (hydrogen atom) | 3.709 |
| C-N | [N]=CC[N+](=O)[O-] + [CH2]Cl | 3.201 |
| C-Cl | [CH2]N=CC[N+](=O)[O-] + [Cl] (chlorine atom) | 3.042 |
| C-N | O=[N+][O-] + [CH2]C=NCCl | 1.908 |